## Conformers (computed, gas phase, atoms numbered as in the SMILES, hydrogens last, machine-learned potential, ±0.004 eV)

### O=C1[C@H](CO)CC[C@@H]1OC(F)(F)F

conformer	shape	relative energy (eV)
1	C2-C3-C4-O5 66°; C3-C4-O5-H17 -51°; C7-C8-O9-C10 135°; C8-O9-C10-F11 177°; hydrogen bond O5-H···O1 2.08 Å	0.000
2	C2-C3-C4-O5 -57°; C3-C4-O5-H17 75°; C7-C8-O9-C10 102°; C8-O9-C10-F11 -176°	0.032
3	C2-C3-C4-O5 67°; C3-C4-O5-H17 -52°; C7-C8-O9-C10 177°; C8-O9-C10-F11 78°; hydrogen bond O5-H···O1 2.16 Å	0.040
4	C2-C3-C4-O5 -62°; C3-C4-O5-H17 76°; C7-C8-O9-C10 -180°; C8-O9-C10-F11 -162°	0.056
5	C2-C3-C4-O5 178°; C3-C4-O5-H17 -180°; C7-C8-O9-C10 134°; C8-O9-C10-F11 -63°	0.066

### C=C[C@H]1C[C@@H]2O[C@H](Cc3ccccc3OC)C[C@]12OCCCl

conformer	shape	relative energy (eV)
1	C1-C2-C3-C4 131°; O6-C7-C8-C9 -67°; C7-C8-C9-C10 84°; C13-C14-O15-C16 1°; C17-C18-O19-C20 -71°	0.000
2	C1-C2-C3-C4 129°; O6-C7-C8-C9 178°; C7-C8-C9-C10 101°; C13-C14-O15-C16 -1°; C17-C18-O19-C20 -71°	0.018
3	C1-C2-C3-C4 15°; O6-C7-C8-C9 175°; C7-C8-C9-C10 103°; C13-C14-O15-C16 0°; C17-C18-O19-C20 61°	0.070
4	C1-C2-C3-C4 126°; O6-C7-C8-C9 69°; C7-C8-C9-C10 -10°; C13-C14-O15-C16 0°; C17-C18-O19-C20 -73°	0.083
5	C1-C2-C3-C4 19°; O6-C7-C8-C9 66°; C7-C8-C9-C10 -99°; C13-C14-O15-C16 0°; C17-C18-O19-C20 140°	0.093

### CO[C@@H]1CC[C@H](C2CCC2)CC1

conformer	shape	relative energy (eV)
1	C1-O2-C3-C4 -170°; C5-C6-C7-C8 66°; O2 on C3 axial; C7 on C6 equatorial	0.000
2	C1-O2-C3-C4 -68°; C5-C6-C7-C8 -58°; O2 on C3 axial; C7 on C6 equatorial	0.068
3	C1-O2-C3-C4 -74°; C5-C6-C7-C8 -175°; O2 on C3 axial; C7 on C6 equatorial	0.070
4	C1-O2-C3-C4 -165°; C5-C6-C7-C8 168°; O2 on C3 equatorial; C7 on C6 axial	0.114
5	C1-O2-C3-C4 67°; C5-C6-C7-C8 168°; O2 on C3 equatorial; C7 on C6 axial	0.203

### CO[C@@H]1CC[C@@H](C2CCC2)CC1

conformer	shape	relative energy (eV)
1	C1-O2-C3-C4 -74°; C5-C6-C7-C8 -66°; O2 on C3 equatorial; C7 on C6 equatorial	0.000
2	C1-O2-C3-C4 -164°; C5-C6-C7-C8 176°; O2 on C3 equatorial; C7 on C6 equatorial	0.098
3	C1-O2-C3-C4 -164°; C5-C6-C7-C8 50°; O2 on C3 equatorial; C7 on C6 equatorial	0.098
4	C1-O2-C3-C4 65°; C5-C6-C7-C8 177°; O2 on C3 equatorial; C7 on C6 equatorial	0.188
5	C1-O2-C3-C4 -159°; C5-C6-C7-C8 -62°	0.248

### C#CC[C@H]1C(=O)OC[C@H]1C#C

conformer	shape	relative energy (eV)
1	C2-C3-C4-C5 176°	0.000
2	C2-C3-C4-C5 -56°	0.042
3	C2-C3-C4-C5 163°	0.106
4	C2-C3-C4-C5 78°	0.114
5	C2-C3-C4-C5 -47°	0.192

### C#CC[C@H]1C(=O)OC[C@@H]1C#C

conformer	shape	relative energy (eV)
1	C2-C3-C4-C5 -65°	0.000
2	C2-C3-C4-C5 176°	0.051
3	C2-C3-C4-C5 -65°	0.083
4	C2-C3-C4-C5 -179°	0.088
5	C2-C3-C4-C5 77°	0.106